Isomers (calculated, gas phase, 298.15 K)

C7H9FO3 (±0.2 kcal/mol):

isomer,enthalpy above the lowest of these (kcal/mol)
O[C@@H](CF)[C@@H](O)c1ccco1,0.1
O[C@H](CF)[C@@H](O)c1ccco1,0.0

C19H29NO3S (±0.3 kcal/mol):

isomer,enthalpy above the lowest of these (kcal/mol)
CC(C)(C)[C@@H]1CCCC[C@@H](S(=O)(=O)c2ccccc2/C=N\O)CC1,4.1
CC(C)(C)[C@@H]1CCCC[C@H](S(=O)(=O)c2ccccc2/C=N\O)CC1,2.3
CC(C)(C)[C@@H]1CCCC[C@H](S(=O)(=O)c2ccccc2/C=N/O)CC1,0.2
CC(C)(C)[C@@H]1CCCC[C@@H](S(=O)(=O)c2ccccc2/C=N/O)CC1,0.0

C5H10O3Si (±0.19 kcal/mol):

isomer,enthalpy above the lowest of these (kcal/mol)
CO[C@@H]1C(=O)OC[C@H]1[SiH3],1.0
CO[C@@H]1C(=O)OC[C@@H]1[SiH3],0.0

C3H4F3NO (±0.4 kcal/mol):

isomer,enthalpy above the lowest of these (kcal/mol)
FC(F)(F)ON1CC1,76.4
O[N@@]1C[C@@H]1C(F)(F)F,75.2
C[C@@H](N=O)C(F)(F)F,67.1
N/C=C\OC(F)(F)F,29.6
O/C=N/CC(F)(F)F,20.4
CC(=N)OC(F)(F)F,17.7
NC(=O)CC(F)(F)F,0.0

C6H11NO3 (±0.2 kcal/mol):

isomer,enthalpy above the lowest of these (kcal/mol)
NC[C@@H]1CO[C@H](C(=O)O)C1,0.6
NC[C@@H]1CO[C@@H](C(=O)O)C1,0.0

C6H10N2 (±0.18 kcal/mol):

isomer,enthalpy above the lowest of these (kcal/mol)
C#C/C=C\N(C)CN,1.0
C#C/C=C/N(C)CN,0.0

C7H14N4O2S (±0.2 kcal/mol):

isomer,enthalpy above the lowest of these (kcal/mol)
ON[C@@]1(O)C[C@H]1/N=N/[C@H]1CCSCN1,1.0
ON[C@@]1(O)C[C@H]1/N=N/[C@@H]1CCSCN1,0.0

C5H9NO (±0.17 kcal/mol):

isomer,enthalpy above the lowest of these (kcal/mol)
C[C@@H]1C[C@@H]1C(N)=O,3.9
C[C@@H]1C[C@H]1C(N)=O,0.0